Computed electron affinities of radicals (gas phase, 298.15 K, ±0.6 kcal/mol)

| radical | anion | electron affinity (kcal/mol) |
| --- | --- | --- |
| [CH2]C(=O)c1cc(C(C)C)nc(N)n1 | [CH2-]C(=O)c1cc(C(C)C)nc(N)n1 | 50.5 |
| [CH2]C(=O)c1cc(C(C)(C)C)ncn1 | [CH2-]C(=O)c1cc(C(C)(C)C)ncn1 | 53.1 |
| CC(=O)c1cc(C(C)C)nc([NH])n1 | CC(=O)c1cc(C(C)C)nc([NH-])n1 | 62.5 |